Reaction energies, computed (isolated molecules, 298.15 K, ±2 to 5 kJ/mol):

| reaction | type | heat of reaction (kJ/mol) |
| --- | --- | --- |
| c1c(CC2CCCC3CCSCC3CN2)nnc2nn[nH]c12 + ClCl -> ClC1CCC(Cc2cc3[nH]nnc3nn2)NCC2CSCCC12 + Cl | chlorination of a saturated carbon | -110.3 |
| OB(O)C(Br)Oc1n[nH]c(Oc2nnno2)n1 + ClCl -> OB(O)C(Cl)(Br)Oc1n[nH]c(Oc2nnno2)n1 + Cl | chlorination of a saturated carbon | -84.0 |
| C#Cc1cnc(CC)cn1 + ClCl -> C#Cc1cnc(CC)c(Cl)n1 + Cl | chlorination of the aromatic ring | -125.3 |
| NCCO[SiH2]N + ClCl -> NCC(Cl)O[SiH2]N + Cl | chlorination of a saturated carbon | -139.2 |
| CSC(O)C(=O)OC[N+](=O)[O-] + ClCl -> O=C(OC[N+](=O)[O-])C(O)SCCl + Cl | chlorination of a saturated carbon | -113.1 |
| CN(C)c1ccncc1N + O[N+](=O)[O-] -> CN(C)c1ccnc([N+](=O)[O-])c1N + O | nitration of the aromatic ring with nitric acid | -130.0 |